# Electron affinities of radicals, calculated (gas phase, 298.15 K, ±0.5 kcal/mol)

| radical | anion | electron affinity (kcal/mol) |
| --- | --- | --- |
| CN(C)C[N]C(=O)CC#N | CN(C)C[N-]C(=O)CC#N | 77.2 |
| CN(C)CNC(=O)[CH]C#N | CN(C)CNC(=O)[CH-]C#N | 63.1 |
| O=C[CH]C(CF)CCCl | O=C[CH-]C(CF)CCCl | 51.2 |
| C=C(C)[C]1COC1=O | C=C(C)[C-]1COC1=O | 45.9 |
| C[CH]C(=O)CCl | C[CH-]C(=O)CCl | 46.3 |
| CCC(=O)[CH]Cl | CCC(=O)[CH-]Cl | 46.3 |
| [CH2]C(=O)NCOC1CS1 | [CH2-]C(=O)NCOC1CS1 | 43.9 |
| CC(=O)[N]COC1CS1 | CC(=O)[N-]COC1CS1 | 72.4 |